**Electron affinities of radicals (computed, isolated molecules, 298.15 K, from a machine-learned potential, ±0.02 eV)**

radical           anion              electron affinity (eV)
CCC1CC(C[NH])CO1  CCC1CC(C[NH-])CO1  0.973
C=Cc1cocc1C[O]    C=Cc1cocc1C[O-]    2.250